Computed enthalpies of isomers (isolated molecules, 298.15 K)

C5H11BrO3 (±0.8 kJ/mol)

isomer: ΔH relative to the lowest isomer listed (kJ/mol)
- COCC[C@@H](O)[C@H](O)Br: 0.0
- COCC[C@@H](O)[C@@H](O)Br: 0.8

C7H8ClN3O3S (±3 kJ/mol)

- NC(=O)Nc1ccc(Cl)c(S(N)(=O)=O)c1: 0.0
- N[C@@H](c1oc2c(c1S)C[C@@H](Cl)N2)[N+](=O)[O-]: 412.9

C9H16O4S (±1 kJ/mol)

- CS(=O)(=O)[C@@H](CO)[C@]12CCO[C@H]1CC2: 0.0
- CS(=O)(=O)[C@@H](CO)[C@@]12CCO[C@@H]1CC2: 1.7
- CS(=O)(=O)[C@@H](CO)[C@]12CCO[C@@H]1CC2: 125.0
- CS(=O)(=O)[C@@H](CO)[C@@]12CCO[C@H]1CC2: 130.5